## Conformers, calculated (gas phase, atoms numbered as in the SMILES, hydrogens last, ±0.1 kcal/mol)

### NS(=O)(=O)[C@H](Cc1ccon1)Cn1cc2ccccc2c1

| conformer | shape | relative energy (kcal/mol) |
| --- | --- | --- |
| 1 | H22-N1-S2-O3 -175°; N1-S2-C5-C6 -165°; S2-C5-C6-C7 165°; C5-C6-C7-C8 173°; S2-C5-C12-N13 -63° | 0.00 |
| 2 | H22-N1-S2-O3 155°; N1-S2-C5-C6 -155°; S2-C5-C6-C7 -67°; C5-C6-C7-C8 85°; S2-C5-C12-N13 -61° | 1.25 |
| 3 | H22-N1-S2-O3 -175°; N1-S2-C5-C6 -166°; S2-C5-C6-C7 98°; C5-C6-C7-C8 -77°; S2-C5-C12-N13 -60° | 1.57 |
| 4 | H22-N1-S2-O3 -1°; N1-S2-C5-C6 -171°; S2-C5-C6-C7 179°; C5-C6-C7-C8 -61°; S2-C5-C12-N13 -156° | 2.51 |

### O=C(O)c1cc(O)nc([N+](=O)[O-])n1

| conformer | shape | relative energy (kcal/mol) |
| --- | --- | --- |
| 1 | O1-C2-O3-H14 180°; O1-C2-C4-C5 0°; C5-C6-O7-H16 180°; N8-C9-N10-O11 0°; hydrogen bond O3-H···N13 2.02 Å | 0.00 |
| 2 | O1-C2-O3-H14 0°; O1-C2-C4-C5 0°; C5-C6-O7-H16 180°; N8-C9-N10-O11 180° | 2.73 |
| 3 | O1-C2-O3-H14 0°; O1-C2-C4-C5 179°; C5-C6-O7-H16 -180°; N8-C9-N10-O11 180° | 4.12 |
| 4 | O1-C2-O3-H14 180°; O1-C2-C4-C5 0°; C5-C6-O7-H16 0°; N8-C9-N10-O11 0°; hydrogen bond O3-H···N13 2.03 Å | 4.43 |

16
O=C(O)c1cc(O)nc([N+](=O)[O-])n1 conformer 1, 0.00 kcal/mol
O -0.935 -0.737 3.194
C -0.721 -1.194 2.107
O -0.834 -2.486 1.812
C -0.294 -0.331 0.946
C -0.133 1.026 1.095
C 0.267 1.712 -0.057
O 0.448 3.026 0.000
N 0.478 1.102 -1.216
C 0.282 -0.200 -1.205
N 0.518 -0.894 -2.514
O 0.855 -0.196 -3.450
O 0.352 -2.099 -2.528
N -0.088 -0.973 -0.218
H -0.608 -2.597 0.873
H -0.306 1.519 2.038
H 0.720 3.322 -0.877

16
O=C(O)c1cc(O)nc([N+](=O)[O-])n1 conformer 2, 2.73 kcal/mol
O 2.709 1.841 0.178
C 1.915 1.217 0.833
O 1.961 1.086 2.157
C 0.752 0.496 0.213
C 0.595 0.563 -1.153
C -0.504 -0.131 -1.670
O -0.725 -0.114 -2.982
N -1.341 -0.811 -0.903
C -1.057 -0.781 0.387
N -2.009 -1.556 1.255
O -1.783 -1.556 2.449
O -2.927 -2.121 0.690
N -0.082 -0.185 1.018
H 2.736 1.579 2.455
H 1.277 1.115 -1.779
H -1.516 -0.642 -3.148

16
O=C(O)c1cc(O)nc([N+](=O)[O-])n1 conformer 3, 4.12 kcal/mol
O 0.837 -2.479 1.872
C -0.125 -1.981 1.368
O -1.379 -2.459 1.493
C -0.099 -0.746 0.510
C -1.248 -0.233 -0.052
C -1.082 0.916 -0.835
O -2.147 1.464 -1.413
N 0.098 1.480 -1.026
C 1.105 0.874 -0.420
N 2.444 1.523 -0.636
O 3.397 1.005 -0.091
O 2.460 2.517 -1.340
N 1.112 -0.191 0.332
H -1.316 -3.245 2.050
H -2.216 -0.682 0.095
H -1.840 2.236 -1.906

16
O=C(O)c1cc(O)nc([N+](=O)[O-])n1 conformer 4, 4.43 kcal/mol
O 1.217 -1.745 -2.529
C 0.631 -0.740 -2.237
O 0.217 0.161 -3.121
C 0.301 -0.397 -0.806
C 0.672 -1.234 0.221
C 0.313 -0.817 1.509
O 0.603 -1.512 2.607
N -0.346 0.314 1.724
C -0.631 1.008 0.647
N -1.377 2.289 0.891
O -1.642 2.558 2.045
O -1.654 2.951 -0.093
N -0.363 0.751 -0.611
H -0.227 0.876 -2.633
H 1.207 -2.150 0.016
H 1.079 -2.314 2.371